Calculated reaction energies (isolated molecules, 298.15 K, ±0.03 eV):

reaction                                                                            type                                             ΔH (eV)
NCc1cccnc1N + nitric acid (O[N+](=O)[O-]) -> NCc1c([N+](=O)[O-])ccnc1N + water (O)  nitration of the aromatic ring with nitric acid  -1.124
NCc1cccnc1N + methane (C) -> methylamine (CN) + Cc1cccnc1N                          exchange of groups with methane                  0.282
NCc1cccnc1N + chlorine (ClCl) -> NCc1cc(Cl)cnc1N + hydrogen chloride (Cl)           chlorination of the aromatic ring                -1.235
NCc1cccnc1N + chlorine (ClCl) -> Nc1ncccc1C(N)Cl + hydrogen chloride (Cl)           chlorination of a saturated carbon               -1.423
NCc1cccnc1N + nitric acid (O[N+](=O)[O-]) -> NCc1ccc([N+](=O)[O-])nc1N + water (O)  nitration of the aromatic ring with nitric acid  -1.168
NCc1cccnc1N + chlorine (ClCl) -> NCc1ccc(Cl)nc1N + hydrogen chloride (Cl)           chlorination of the aromatic ring                -1.359